**Effects of one substituent (calculated, gas phase, 298.15 K, from a machine-learned potential, ±2 kJ/mol)**

**Bond dissociation enthalpy**

{"substituent": "methylthio", "molecule": "CSC(=O)CCC(=O)OC(F)(F)F", "product": "[CH2]C(=O)SC + [CH2]C(=O)OC(F)(F)F", "bond_dissociation_enthalpy_kj_per_mol": 342}
{"substituent": "carboxymethyl", "molecule": "O=C(O)CC(=O)CCC(=O)OC(F)(F)F", "product": "[CH2]C(=O)CC(=O)O + [CH2]C(=O)OC(F)(F)F", "bond_dissociation_enthalpy_kj_per_mol": 343}
{"substituent": "trimethylsilyl", "molecule": "C[Si](C)(C)C(=O)CCC(=O)OC(F)(F)F", "product": "[CH2]C(=O)[Si](C)(C)C + [CH2]C(=O)OC(F)(F)F", "bond_dissociation_enthalpy_kj_per_mol": 338}
{"substituent": "cyano", "molecule": "N#CC(=O)CCC(=O)OC(F)(F)F", "product": "[CH2]C(=O)C#N + [CH2]C(=O)OC(F)(F)F", "bond_dissociation_enthalpy_kj_per_mol": 333}
{"substituent": "H", "molecule": "O=CCCC(=O)OC(F)(F)F", "product": "[CH2]C=O + [CH2]C(=O)OC(F)(F)F", "bond_dissociation_enthalpy_kj_per_mol": 335}
{"substituent": "acetamido", "molecule": "CC(=O)NC(=O)CCC(=O)OC(F)(F)F", "product": "[CH2]C(=O)NC(C)=O + [CH2]C(=O)OC(F)(F)F", "bond_dissociation_enthalpy_kj_per_mol": 348}

{"substituent": "trifluoromethoxy", "molecule": "O=C(COC(F)(F)F)NCOc1ccccc1", "product": "O=C(COC(F)(F)F)N[CH]Oc1ccccc1 + [H]", "bond_dissociation_enthalpy_kj_per_mol": 398}
{"substituent": "cyanomethyl", "molecule": "N#CCCC(=O)NCOc1ccccc1", "product": "N#CCCC(=O)N[CH]Oc1ccccc1 + [H]", "bond_dissociation_enthalpy_kj_per_mol": 400}
{"substituent": "cyclopropyl", "molecule": "O=C(CC1CC1)NCOc1ccccc1", "product": "O=C(CC1CC1)N[CH]Oc1ccccc1 + [H]", "bond_dissociation_enthalpy_kj_per_mol": 405}
{"substituent": "allyl", "molecule": "C=CCCC(=O)NCOc1ccccc1", "product": "C=CCCC(=O)N[CH]Oc1ccccc1 + [H]", "bond_dissociation_enthalpy_kj_per_mol": 404}
{"substituent": "vinyl", "molecule": "C=CCC(=O)NCOc1ccccc1", "product": "C=CCC(=O)N[CH]Oc1ccccc1 + [H]", "bond_dissociation_enthalpy_kj_per_mol": 404}
{"substituent": "isopropyl", "molecule": "CC(C)CC(=O)NCOc1ccccc1", "product": "CC(C)CC(=O)N[CH]Oc1ccccc1 + [H]", "bond_dissociation_enthalpy_kj_per_mol": 402}
{"substituent": "H", "molecule": "CC(=O)NCOc1ccccc1", "product": "CC(=O)N[CH]Oc1ccccc1 + [H]", "bond_dissociation_enthalpy_kj_per_mol": 399}

**Deprotonation enthalpy**

{"substituent": "formyl", "molecule": "O=CCCCCCl", "product": "O=C[CH-]CCCCl", "deprotonation_enthalpy_kj_per_mol": 1489}
{"substituent": "carboxy", "molecule": "O=C(O)CCCCCl", "product": "O=C(O)[CH-]CCCCl", "deprotonation_enthalpy_kj_per_mol": 1524}
{"substituent": "nitro", "molecule": "O=[N+]([O-])CCCCCl", "product": "O=[N+]([O-])[CH-]CCCCl", "deprotonation_enthalpy_kj_per_mol": 1467}
{"substituent": "cyano", "molecule": "N#CCCCCCl", "product": "N#C[CH-]CCCCl", "deprotonation_enthalpy_kj_per_mol": 1541}
{"substituent": "methoxycarbonyl", "molecule": "COC(=O)CCCCCl", "product": "COC(=O)[CH-]CCCCl", "deprotonation_enthalpy_kj_per_mol": 1523}
{"substituent": "carbamoyl", "molecule": "NC(=O)CCCCCl", "product": "NC(=O)[CH-]CCCCl", "deprotonation_enthalpy_kj_per_mol": 1535}
{"substituent": "methylsulfonyl", "molecule": "CS(=O)(=O)CCCCCl", "product": "CS(=O)(=O)[CH-]CCCCl", "deprotonation_enthalpy_kj_per_mol": 1519}
{"substituent": "acetyl", "molecule": "CC(=O)CCCCCl", "product": "CC(=O)[CH-]CCCCl", "deprotonation_enthalpy_kj_per_mol": 1498}